Conformers (computed, gas phase, atoms numbered as in the SMILES, hydrogens last, machine-learned potential, ±0.1 kcal/mol):

CC(=O)Oc1cc(C(C)C)cc(C=O)n1

conformer	shape	ΔE (kcal/mol)
1	C1-C2-O4-C5 178°; C2-O4-C5-C6 77°; C6-C7-C8-C9 120°; C11-C12-C13-O14 0°	0.00
2	C1-C2-O4-C5 178°; C2-O4-C5-C6 59°; C6-C7-C8-C9 55°; C11-C12-C13-O14 0°	0.02
3	C1-C2-O4-C5 175°; C2-O4-C5-C6 98°; C6-C7-C8-C9 -64°; C11-C12-C13-O14 1°	0.12
4	C1-C2-O4-C5 174°; C2-O4-C5-C6 106°; C6-C7-C8-C9 -60°; C11-C12-C13-O14 1°	0.15
5	C1-C2-O4-C5 25°; C2-O4-C5-C6 -142°; C6-C7-C8-C9 119°; C11-C12-C13-O14 1°	2.95

CC(=O)Oc1cc(C2CC2)cc(C2CC2)n1

conformer	shape	ΔE (kcal/mol)
1	C1-C2-O4-C5 -178°; C2-O4-C5-C6 -56°; C6-C7-C8-C9 -34°; C11-C12-C13-C14 145°	0.00
2	C1-C2-O4-C5 178°; C2-O4-C5-C6 72°; C6-C7-C8-C9 147°; C11-C12-C13-C14 146°	0.16
3	C1-C2-O4-C5 178°; C2-O4-C5-C6 70°; C6-C7-C8-C9 -36°; C11-C12-C13-C14 34°	1.95
4	C1-C2-O4-C5 178°; C2-O4-C5-C6 74°; C6-C7-C8-C9 -145°; C11-C12-C13-C14 -36°	2.14
5	C1-C2-O4-C5 -178°; C2-O4-C5-C6 -77°; C6-C7-C8-C9 -128°; C11-C12-C13-C14 -34°	3.60

CC(=O)Oc1cc(F)cc(CO)n1

conformer	shape	ΔE (kcal/mol)
1	C1-C2-O4-C5 173°; C2-O4-C5-C6 110°; C9-C10-C11-O12 169°; C10-C11-O12-H21 15°; hydrogen bond O12-H···N13 2.02 Å	0.00
2	C1-C2-O4-C5 -172°; C2-O4-C5-C6 -103°; C9-C10-C11-O12 -170°; C10-C11-O12-H21 -13°; hydrogen bond O12-H···N13 2.01 Å	0.02
3	C1-C2-O4-C5 -172°; C2-O4-C5-C6 -107°; C9-C10-C11-O12 -16°; C10-C11-O12-H21 -74°	1.17
4	C1-C2-O4-C5 -177°; C2-O4-C5-C6 -79°; C9-C10-C11-O12 -2°; C10-C11-O12-H21 178°	1.21
5	C1-C2-O4-C5 179°; C2-O4-C5-C6 64°; C9-C10-C11-O12 -1°; C10-C11-O12-H21 -180°	1.24

CC(=O)Oc1cc(N(C)C)cc(S(C)(=O)=O)n1

conformer	shape	ΔE (kcal/mol)
1	C1-C2-O4-C5 172°; C2-O4-C5-C6 112°; C6-C7-N8-C9 5°; C11-C12-S13-C14 -131°	0.00
2	C1-C2-O4-C5 -178°; C2-O4-C5-C6 -57°; C6-C7-N8-C9 -5°; C11-C12-S13-C14 -133°	0.65
3	C1-C2-O4-C5 23°; C2-O4-C5-C6 -137°; C6-C7-N8-C9 -6°; C11-C12-S13-C14 -128°	2.01

CC(=O)Oc1cc(S)cc(C(C)(C)C)n1

conformer	shape	ΔE (kcal/mol)
1	C1-C2-O4-C5 -172°; C2-O4-C5-C6 -107°; C6-C7-S8-H20 -1°; C9-C10-C11-C12 -179°	0.00
2	C1-C2-O4-C5 -172°; C2-O4-C5-C6 -107°; C6-C7-S8-H20 180°; C9-C10-C11-C12 177°	0.05
3	C1-C2-O4-C5 178°; C2-O4-C5-C6 65°; C6-C7-S8-H20 -4°; C9-C10-C11-C12 -62°	0.27
4	C1-C2-O4-C5 22°; C2-O4-C5-C6 -133°; C6-C7-S8-H20 -1°; C9-C10-C11-C12 -117°	1.36

CC(=O)c1cc(Br)nc(S(C)(=O)=O)c1

conformer	shape	ΔE (kcal/mol)
1	C1-C2-C4-C5 -179°; N8-C9-S10-C11 -45°	0.00
2	C1-C2-C4-C5 -180°; N8-C9-S10-C11 0°	0.72
3	C1-C2-C4-C5 2°; N8-C9-S10-C11 48°	0.91
4	C1-C2-C4-C5 0°; N8-C9-S10-C11 0°	1.70